Calculated binding of pairs of molecules (gas phase, best geometry found, against the relaxed molecules far apart, from a machine-learned potential, ±0.1 kcal/mol)

| pair | interaction energy (kcal/mol) |
| --- | --- |
| C1CC1[C@@H]1CS1 with O=c1cccc[nH]1 | -8.9 |